Calculated proton affinities (isolated molecules, 298.15 K, from a machine-learned potential, ±0.5 kcal/mol)

C=Cc1cncc(O)c1:

{"ion_formed": "C=Cc1c[nH+]cc(O)c1", "atom": "N", "proton_affinity_kcal_per_mol": 224.3}
{"ion_formed": "C=Cc1cncc([OH2+])c1", "atom": "O", "proton_affinity_kcal_per_mol": 172.2}

C#CC=CC(C=O)COC:

{"ion_formed": "C#CC=CC(C=O)C[OH+]C", "atom": "O", "proton_affinity_kcal_per_mol": 206.2}